# Geometry (computed, gas phase, Å, at the energy minimum)

30
C11H12N4O2S
H 2.56 -0.08 2.32
C -2.02 0.08 2.65
H -2.15 -3.57 2.47
H -2.03 1.16 2.72
N -3.17 -0.52 2.90
S 0.90 1.00 -3.96
C 0.56 -0.76 -0.37
C 0.76 1.83 -1.37
H 0.70 -1.39 -2.42
C 0.67 -0.56 -1.74
H 0.38 1.09 2.48
H 1.58 -0.76 3.63
N -3.21 -1.86 2.83
N -0.66 1.01 -4.48
C -2.08 -2.49 2.52
C 1.65 -0.64 2.55
C 0.43 0.10 2.01
N -0.89 -1.94 2.26
C 0.77 0.74 -2.23
H -0.93 1.91 -4.83
H 1.73 -1.63 2.11
C -0.85 -0.62 2.32
H 0.48 -1.77 0.02
H 0.86 2.83 -1.77
H 0.64 2.46 0.67
C 0.54 0.33 0.51
O 1.52 -0.16 -4.52
H -0.83 0.26 -5.13
O 1.43 2.31 -4.16
C 0.64 1.62 -0.00
SMILES: C[C@@H](c1ccc(S(N)(=O)=O)cc1)c1cnncn1